Computed vibrations (gas phase, harmonic):

C#C[C@H](C=C)S/C=C/c1ccncc1, C12H11NS

Harmonic vibrations (cm^-1): 13, 36, 48, 66, 105, 139, 154, 173, 224, 251, 290, 306, 381, 384, 423, 485, 526, 574, 592, 632, 654, 664, 677, 742, 773, 799, 845, 852, 878, 881, 919, 954, 965, 982, 989, 1003, 1008, 1017, 1090, 1109, 1123, 1206, 1219, 1244, 1265, 1283, 1314, 1327, 1334, 1366, 1444, 1445, 1530, 1594, 1642, 1655, 1684, 2175, 3059, 3153, 3158, 3166, 3170, 3173, 3178, 3191, 3199, 3249, 3460
Zero-point energy: 121.0 kcal/mol
Entropy at 298.15 K (vibrations below 60 cm^-1 counted as 60): 498.1 J/(mol K)
Rotational constants (GHz): 1.209, 0.283, 0.266

C#C/C=C/S[C@H](C=C)P(C)C, C9H13PS

Harmonic vibrations (cm^-1): 31, 46, 61, 76, 96, 137, 163, 181, 185, 207, 229, 251, 267, 283, 325, 351, 417, 434, 495, 606, 624, 659, 690, 729, 736, 808, 817, 836, 864, 886, 922, 935, 960, 968, 970, 1016, 1019, 1136, 1147, 1247, 1252, 1312, 1317, 1318, 1332, 1455, 1465, 1465, 1474, 1480, 1619, 1677, 2154, 3025, 3028, 3035, 3114, 3114, 3137, 3137, 3142, 3158, 3164, 3171, 3238, 3463
Zero-point energy: 118.7 kcal/mol
Entropy at 298.15 K (vibrations below 60 cm^-1 counted as 60): 509.8 J/(mol K)
Rotational constants (GHz): 1.571, 0.387, 0.337

C#C/C=C/S[C@H](C=C)c1ccc(Cl)cc1, C13H11ClS

Harmonic vibrations (cm^-1): 24, 36, 44, 72, 75, 104, 130, 154, 176, 223, 245, 283, 304, 358, 379, 398, 414, 435, 471, 500, 528, 607, 622, 640, 659, 717, 727, 789, 815, 835, 841, 866, 869, 942, 958, 962, 971, 983, 1011, 1017, 1035, 1118, 1121, 1148, 1196, 1198, 1238, 1250, 1282, 1313, 1317, 1321, 1349, 1437, 1461, 1530, 1619, 1622, 1646, 1682, 2154, 3073, 3144, 3166, 3167, 3172, 3183, 3184, 3213, 3214, 3240, 3463
Zero-point energy: 122.1 kcal/mol
Entropy at 298.15 K (vibrations below 60 cm^-1 counted as 60): 529.2 J/(mol K)
Rotational constants (GHz): 1.437, 0.170, 0.162

C#C/C=C\S[C@H](C=C)c1ccc(Cl)cc1, C13H11ClS

Harmonic vibrations (cm^-1): 20, 34, 43, 53, 78, 96, 132, 167, 191, 244, 272, 290, 303, 360, 371, 396, 414, 470, 511, 526, 612, 620, 640, 648, 663, 704, 716, 728, 780, 805, 838, 841, 871, 932, 939, 958, 970, 981, 983, 1012, 1035, 1118, 1121, 1147, 1195, 1198, 1207, 1241, 1282, 1316, 1321, 1349, 1374, 1437, 1461, 1530, 1606, 1622, 1645, 1682, 2153, 3069, 3143, 3166, 3178, 3182, 3184, 3196, 3213, 3214, 3240, 3463
Zero-point energy: 122.2 kcal/mol
Entropy at 298.15 K (vibrations below 60 cm^-1 counted as 60): 527.5 J/(mol K)
Rotational constants (GHz): 0.934, 0.206, 0.180